# Computed reaction enthalpies from bond strengths (gas phase, 298.15 K, bond dissociation enthalpies in kJ/mol, ±2 kJ/mol)

CSCC(=O)N=CC(N)=O + CCl -> C + CSC(Cl)C(=O)N=CC(N)=O
Broken: H-C in CSCC(=O)N=CC(N)=O 350, C-Cl in CCl 350
Formed: H-C in C 438, C-Cl in CSC(Cl)C(=O)N=CC(N)=O 267
ΔH = 700 - 705 = -5 kJ/mol